Deprotonation enthalpies (computed, gas phase, 298.15 K, ±2 kJ/mol)

O=C1CC(c2ccco2)C(=O)N1

ion formed: atom | deprotonation enthalpy (kJ/mol)
O=C1CC(c2ccco2)C(=O)[N-]1: N | 1415.3
O=C1C[C-](c2ccco2)C(=O)N1: C | 1430.5
O=C1[CH-]C(c2ccco2)C(=O)N1: C | 1488.9

CC(=O)CNC(=O)OCO

CC(=O)CNC(=O)OC[O-]: O | 1443.2
CC(=O)[CH-]NC(=O)OCO: C | 1465.9
CC(=O)C[N-]C(=O)OCO: N | 1468.5
[CH2-]C(=O)CNC(=O)OCO: C | 1477.0

COC(=O)c1c(S(N)(=O)=O)ccnc1C=NO

COC(=O)c1c(S([NH-])(=O)=O)ccnc1C=NO: N | 1383.3
COC(=O)c1c(S(N)(=O)=O)ccnc1C=N[O-]: O | 1403.0